Computed positions (Å), relaxed molecules. Atoms in the order of the SMILES, hydrogens last

atom,x (Å),y (Å),z (Å)
C1,-1.481,-0.865,1.272
O2,-0.210,-0.472,1.757
C3,0.748,-0.365,0.736
C4,0.511,0.815,-0.176
C5,1.183,0.786,-1.597
C6,-0.267,0.665,-1.409
O7,-1.341,0.510,-1.915
H8,-1.904,-0.125,0.591
H9,-2.127,-0.974,2.138
H10,-1.414,-1.824,0.748
H11,1.711,-0.252,1.233
H12,0.778,-1.286,0.138
H13,0.487,1.781,0.313
H14,1.589,1.712,-1.978
H15,1.740,-0.106,-1.851

Bonds of each atom but hydrogen, with their lengths:
C1: O2 1.416, H8 1.091, H9 1.086, H10 1.095
O2: C1 1.416, C3 1.404
C3: O2 1.404, C4 1.510, H11 1.090, H12 1.099
C4: C3 1.510, C5 1.572, C6 1.466, H13 1.083
C5: C4 1.572, C6 1.467, H14 1.080, H15 1.082
C6: C4 1.466, C5 1.467, O7 1.197
O7: C6 1.197

Double bond: C6=O7

SMILES: COC[C@H]1CC1=O

---

atom,x (Å),y (Å),z (Å)
F1,-2.700,-0.968,1.145
C2,-1.619,-0.244,0.665
C3,-2.141,1.021,0.022
C4,-1.025,1.949,-0.374
C5,-0.355,1.784,-1.585
C6,0.696,2.619,-1.940
C7,1.081,3.632,-1.070
Cl8,2.385,4.682,-1.510
C9,0.432,3.817,0.142
C10,-0.618,2.973,0.480
O11,-0.954,-0.982,-0.293
C12,-0.064,-1.941,0.136
C13,0.941,-2.276,-0.766
C14,1.873,-3.243,-0.422
C15,1.810,-3.873,0.817
C16,0.800,-3.530,1.707
C17,-0.151,-2.568,1.374
H18,-0.970,-0.049,1.522
H19,-2.732,0.724,-0.842
H20,-2.805,1.504,0.737
H21,-0.656,0.991,-2.255
H22,1.212,2.495,-2.880
H23,0.743,4.613,0.802
H24,-1.131,3.120,1.423
H25,0.978,-1.767,-1.718
H26,2.655,-3.500,-1.123
H27,2.537,-4.626,1.083
H28,0.736,-4.023,2.666
H29,-0.954,-2.335,2.056

Bonds of each atom but hydrogen, with their lengths:
F1: C2 1.387
C2: F1 1.387, C3 1.512, O11 1.380, H18 1.093
C3: C2 1.512, C4 1.504, H19 1.088, H20 1.089
C4: C3 1.504, C5 1.394, C10 1.394
C5: C4 1.394, C6 1.388, H21 1.081
C6: C5 1.388, C7 1.390, H22 1.079
C7: C6 1.390, Cl8 1.731, C9 1.387
Cl8: C7 1.731
C9: C7 1.387, C10 1.389, H23 1.080
C10: C4 1.394, C9 1.389, H24 1.084
O11: C2 1.380, C12 1.377
C12: O11 1.377, C13 1.391, C17 1.390
C13: C12 1.391, C14 1.386, H25 1.080
C14: C13 1.386, C15 1.391, H26 1.081
C15: C14 1.391, C16 1.389, H27 1.080
C16: C15 1.389, C17 1.393, H28 1.080
C17: C12 1.390, C16 1.393, H29 1.079

Aromatic bonds: C4:C5, C4:C10, C5:C6, C6:C7, C7:C9, C9:C10, C12:C13, C12:C17, C13:C14, C14:C15, C15:C16, C16:C17

SMILES: F[C@H](Cc1ccc(Cl)cc1)Oc1ccccc1

---

atom,x (Å),y (Å),z (Å)
C1,-2.592,2.662,2.537
C2,-2.106,1.505,1.714
O3,-2.402,0.350,1.893
O4,-1.279,1.922,0.739
C5,-0.748,0.887,-0.115
C6,-0.279,1.570,-1.381
C7,0.799,2.607,-1.090
C8,1.837,2.075,-0.149
C9,1.664,0.979,0.591
C10,0.403,0.161,0.597
C11,0.573,-1.223,0.002
C12,-0.337,-2.222,0.361
C13,-0.252,-3.490,-0.190
C14,0.757,-3.776,-1.114
C15,0.850,-5.086,-1.690
N16,0.923,-6.142,-2.160
C17,1.672,-2.789,-1.477
C18,1.574,-1.519,-0.919
H19,-3.312,2.309,3.265
H20,-3.040,3.413,1.891
H21,-1.746,3.123,3.042
H22,-1.548,0.178,-0.319
H23,0.121,0.795,-2.039
H24,-1.129,2.025,-1.889
H25,0.347,3.503,-0.657
H26,1.271,2.922,-2.022
H27,2.767,2.626,-0.065
H28,2.461,0.643,1.244
H29,0.091,0.015,1.633
H30,-1.119,-1.991,1.073
H31,-0.956,-4.261,0.088
H32,2.450,-3.017,-2.191
H33,2.285,-0.755,-1.200

Bonds of each atom but hydrogen, with their lengths:
C1: C2 1.501, H19 1.083, H20 1.087, H21 1.088
C2: C1 1.501, O3 1.206, O4 1.345
O3: C2 1.206
O4: C2 1.345, C5 1.443
C5: O4 1.443, C6 1.513, C10 1.536, H22 1.088
C6: C5 1.513, C7 1.524, H23 1.093, H24 1.090
C7: C6 1.524, C8 1.499, H25 1.093, H26 1.091
C8: C7 1.499, C9 1.334, H27 1.084
C9: C8 1.334, C10 1.503, H28 1.084
C10: C5 1.536, C9 1.503, C11 1.516, H29 1.092
C11: C10 1.516, C12 1.398, C18 1.392
C12: C11 1.398, C13 1.385, H30 1.083
C13: C12 1.385, C14 1.398, H31 1.080
C14: C13 1.398, C15 1.434, C17 1.394
C15: C14 1.434, N16 1.158
N16: C15 1.158
C17: C14 1.394, C18 1.391, H32 1.080
C18: C11 1.392, C17 1.391, H33 1.081

Double bonds: C2=O3, C8=C9
Triple bond: C15#N16
Aromatic bonds: C11:C12, C11:C18, C12:C13, C13:C14, C14:C17, C17:C18

SMILES: CC(=O)O[C@H]1CCC=C[C@@H]1c1ccc(C#N)cc1

---

atom,x (Å),y (Å),z (Å)
C1,1.047,-1.711,-1.555
C2,1.155,-0.553,-0.901
C3,2.476,0.034,-0.505
C4,-0.080,0.232,-0.499
O5,-1.244,-0.220,-1.159
O6,0.170,1.573,-0.795
C7,-0.391,0.029,0.990
C8,-1.599,0.847,1.386
N9,-2.582,0.189,2.039
O10,-1.667,2.047,1.153
H11,1.930,-2.273,-1.826
H12,0.084,-2.115,-1.826
H13,2.628,0.993,-0.998
H14,2.522,0.221,0.568
H15,3.288,-0.639,-0.770
H16,-1.151,0.036,-2.080
H17,-0.470,2.093,-0.279
H18,0.456,0.373,1.581
H19,-0.542,-1.033,1.175
H20,-3.431,0.690,2.232
H21,-2.595,-0.812,2.068

Bonds of each atom but hydrogen, with their lengths:
C1: C2 1.334, H11 1.081, H12 1.079
C2: C1 1.334, C3 1.499, C4 1.518
C3: C2 1.499, H13 1.089, H14 1.090, H15 1.087
C4: C2 1.518, O5 1.412, O6 1.396, C7 1.535
O5: C4 1.412, H16 0.960
O6: C4 1.396, H17 0.973
C7: C4 1.535, C8 1.512, H18 1.089, H19 1.089
C8: C7 1.512, N9 1.351, O10 1.224
N9: C8 1.351, H20 1.005, H21 1.002
O10: C8 1.224

Double bonds: C1=C2, C8=O10

SMILES: C=C(C)C(O)(O)CC(N)=O

---

atom,x (Å),y (Å),z (Å)
C1,-0.392,1.459,2.739
C2,-0.223,0.800,1.400
C3,-1.255,0.055,0.832
C4,-1.112,-0.529,-0.420
C5,0.071,-0.380,-1.136
C6,0.238,-1.032,-2.490
C7,0.791,-2.385,-2.385
N8,1.229,-3.451,-2.293
C9,1.108,0.358,-0.575
C10,0.961,0.939,0.678
H11,0.559,1.532,3.262
H12,-0.785,2.469,2.624
H13,-1.085,0.902,3.365
H14,-2.182,-0.073,1.378
H15,-1.926,-1.108,-0.840
H16,-0.721,-1.096,-3.003
H17,0.906,-0.442,-3.117
H18,2.038,0.476,-1.117
H19,1.779,1.508,1.101

Bonds of each atom but hydrogen, with their lengths:
C1: C2 1.502, H11 1.088, H12 1.090, H13 1.087
C2: C1 1.502, C3 1.394, C10 1.394
C3: C2 1.394, C4 1.389, H14 1.083
C4: C3 1.389, C5 1.391, H15 1.084
C5: C4 1.391, C6 1.512, C9 1.391
C6: C5 1.512, C7 1.465, H16 1.089, H17 1.090
C7: C6 1.465, N8 1.156
N8: C7 1.156
C9: C5 1.391, C10 1.389, H18 1.083
C10: C2 1.394, C9 1.389, H19 1.083

Triple bond: C7#N8
Aromatic bonds: C2:C3, C2:C10, C3:C4, C4:C5, C5:C9, C9:C10

SMILES: Cc1ccc(CC#N)cc1

---

atom,x (Å),y (Å),z (Å)
C1,0.484,0.006,-1.755
N2,0.778,0.537,-0.435
C3,2.201,0.640,-0.072
B4,2.678,-0.488,0.945
O5,3.720,-1.285,0.577
O6,2.082,-0.655,2.146
C7,-0.142,0.911,0.467
O8,0.170,1.217,1.625
C9,-1.604,0.959,0.072
C10,-2.300,-0.328,0.421
C11,-3.499,-0.759,-0.293
O12,-2.231,-1.369,-0.561
H13,-0.549,-0.315,-1.822
H14,0.704,0.743,-2.529
H15,1.110,-0.869,-1.924
H16,2.770,0.607,-0.998
H17,2.359,1.620,0.383
H18,3.940,-1.911,1.272
H19,1.377,0.008,2.253
H20,-1.757,1.183,-0.982
H21,-2.035,1.762,0.668
H22,-2.155,-0.674,1.438
H23,-3.882,-0.139,-1.095
H24,-4.217,-1.400,0.199

Bonds of each atom but hydrogen, with their lengths:
C1: N2 1.453, H13 1.084, H14 1.091, H15 1.089
N2: C1 1.453, C3 1.472, C7 1.342
C3: N2 1.472, B4 1.592, H16 1.087, H17 1.092
B4: C3 1.592, O5 1.362, O6 1.351
O5: B4 1.362, H18 0.961
O6: B4 1.351, H19 0.974
C7: N2 1.342, O8 1.238, C9 1.515
O8: C7 1.238
C9: C7 1.515, C10 1.504, H20 1.088, H21 1.089
C10: C9 1.504, C11 1.461, O12 1.433, H22 1.084
C11: C10 1.461, O12 1.432, H23 1.084, H24 1.081
O12: C10 1.433, C11 1.432

Double bond: C7=O8

SMILES: CN(CB(O)O)C(=O)C[C@H]1CO1